**Calculated conformers of C[S@](=O)C(=N)CCN (gas phase, atoms numbered as in the SMILES, hydrogens last, machine-learned potential, ±0.1 kcal/mol)**

conformer,shape,relative energy (kcal/mol)
1,C1-S2-C4-N5 113°; S2-C4-C6-C7 -169°; C4-C6-C7-N8 65°; C6-C7-N8-H17 168°; hydrogen bond N5-H···O3 2.07 Å,0.00
2,C1-S2-C4-N5 109°; S2-C4-C6-C7 -100°; C4-C6-C7-N8 -67°; C6-C7-N8-H17 -65°; hydrogen bond N5-H···O3 2.09 Å,1.24
3,C1-S2-C4-N5 112°; S2-C4-C6-C7 -47°; C4-C6-C7-N8 -53°; C6-C7-N8-H17 -62°; hydrogen bond N5-H···O3 2.07 Å,1.98
4,C1-S2-C4-N5 112°; S2-C4-C6-C7 116°; C4-C6-C7-N8 177°; C6-C7-N8-H17 57°; hydrogen bond N5-H···O3 2.11 Å,2.23
5,C1-S2-C4-N5 109°; S2-C4-C6-C7 -90°; C4-C6-C7-N8 -179°; C6-C7-N8-H17 -60°; hydrogen bond N5-H···O3 2.10 Å,2.24